# Conformers (calculated, isolated molecules, atoms numbered as in the SMILES, hydrogens last, ±0.4 kJ/mol)

## c1nsnc1COC[C@@H]1CCC[C@H]2CCCC[C@@H]21

conformer  shape                                                                                                                                                                                relative energy (kJ/mol)
1          N4-C5-C6-O7 178°; C5-C6-O7-C8 -177°; C6-O7-C8-C9 -179°; O7-C8-C9-C10 70°; C8 on C9 axial; C14 on C13 equatorial; C17 on C18 equatorial; C12 on C13 equatorial; C9 on C18 equatorial  0.0
2          N4-C5-C6-O7 178°; C5-C6-O7-C8 -178°; C6-O7-C8-C9 179°; O7-C8-C9-C10 66°                                                                                                              19.3
3          N4-C5-C6-O7 174°; C5-C6-O7-C8 178°; C6-O7-C8-C9 -176°; O7-C8-C9-C10 -172°                                                                                                            23.0
4          N4-C5-C6-O7 126°; C5-C6-O7-C8 -72°; C6-O7-C8-C9 180°; O7-C8-C9-C10 -173°                                                                                                             24.9
5          N4-C5-C6-O7 75°; C5-C6-O7-C8 73°; C6-O7-C8-C9 -162°; O7-C8-C9-C10 -174°                                                                                                              27.9

## c1nsnc1NCc1nc2c([nH]1)CCS2

conformer  shape                                                                                relative energy (kJ/mol)
1          N4-C5-N6-C7 10°; C5-N6-C7-C8 72°; N6-C7-C8-N9 100°; hydrogen bond N12-H···N4 2.27 Å  0.0
2          N4-C5-N6-C7 10°; C5-N6-C7-C8 72°; N6-C7-C8-N9 106°; hydrogen bond N12-H···N4 2.25 Å  0.6
3          N4-C5-N6-C7 12°; C5-N6-C7-C8 71°; N6-C7-C8-N9 103°; hydrogen bond N12-H···N4 2.28 Å  0.6

## c1nsnc1O[C@@H]1CCC[C@H]2CCN[C@H]21

conformer  shape                                                                                             relative energy (kJ/mol)
1          N4-C5-O6-C7 1°; C5-O6-C7-C8 -157°; O6 on C7 axial; C12 on C11 equatorial; N14 on C15 axial        0.0
2          N4-C5-O6-C7 -2°; C5-O6-C7-C8 -79°; O6 on C7 axial; C12 on C11 equatorial; N14 on C15 axial        1.5
3          N4-C5-O6-C7 -6°; C5-O6-C7-C8 -138°; O6 on C7 equatorial; C12 on C11 axial; N14 on C15 equatorial  4.2
4          N4-C5-O6-C7 2°; C5-O6-C7-C8 -85°; O6 on C7 equatorial; C12 on C11 axial; N14 on C15 equatorial    5.8
5          N4-C5-O6-C7 2°; C5-O6-C7-C8 -156°                                                                 14.2